Electron affinities of radicals, calculated (isolated molecules, 298.15 K, machine-learned potential, ±0.5 kcal/mol)

radical	anion	electron affinity (kcal/mol)
[O]C1CCCC([N+](=O)[O-])C1	O=[N+]([O-])C1CCCC([O-])C1	59.4
[O]C1CCCC(Cc2ccccc2)C1	[O-]C1CCCC(Cc2ccccc2)C1	47.7
[O]C1CCCC(Cl)C1	[O-]C1CCCC(Cl)C1	54.0